Molecules in contact (computed, gas phase, best geometry found, against the relaxed molecules far apart, ±0.004 eV)

| pair | energy gained on contact (eV) |
| --- | --- |
| Oc1ccccc1 (phenol) with CCCC (butane) | 0.114 |
| COCCCO with Fc1ccccc1 (fluorobenzene) | 0.229 |
| Cl (hydrogen chloride) with C1CO1 (ethylene oxide) | 0.304 |
| NC(=O)C1C=C1 with CNC (dimethylamine) | 0.236 |
| Cl/C=C/[C@@H]1CO1 with F (hydrogen fluoride) | 0.392 |
| N#CC[C@@H](O)S with CN (methylamine) | 0.420 |
| CCOC=O with C#C (acetylene) | 0.165 |
| S=C=NCCCl with CNC(C)=O (N-methylacetamide) | 0.404 |
| CC[C@@H](Cl)CO with CN (methylamine) | 0.362 |
| C[C@@H]1CC1=O with CS (methanethiol) | 0.169 |
| C=C/C=C/OC with CNC (dimethylamine) | 0.175 |
| [Cl-] (chloride) with c1ccncc1 (pyridine) | 0.542 |